Geometry and vibrations, computed (gas phase, Å, at the energy minimum):

CCO[C@H]1COC[C@H](/C=N/O)[C@]1(N)P(C)C, C10H21N2O3P

Frequencies (harmonic, cm-1): 48, 60, 74, 86, 103, 130, 140, 167, 178, 182, 218, 227, 244, 251, 261, 264, 288, 292, 309, 316, 338, 370, 393, 406, 415, 460, 464, 531, 543, 613, 674, 698, 723, 746, 806, 834, 855, 866, 898, 909, 914, 928, 948, 961, 970, 980, 1020, 1038, 1069, 1076, 1105, 1122, 1138, 1147, 1176, 1193, 1212, 1264, 1269, 1278, 1304, 1311, 1322, 1330, 1333, 1344, 1358, 1387, 1402, 1407, 1422, 1425, 1449, 1465, 1470, 1481, 1489, 1494, 1495, 1501, 1508, 1520, 1643, 1696, 3016, 3022, 3029, 3030, 3038, 3038, 3043, 3058, 3095, 3100, 3107, 3112, 3114, 3120, 3131, 3137, 3139, 3156, 3490, 3580, 3843
Zero-point energy: 8.626 eV
Entropy at 298.15 K (vibrations below 60 cm^-1 counted as 60): 572.0 J/(mol K)
Rotational constants (GHz): 0.557, 0.401, 0.326

37
C10H21N2O3P
C 0.2621 -1.9391 2.9709
C -1.0231 -2.1154 2.1876
O -1.3012 -0.9967 1.3509
C -0.6270 -1.0342 0.1040
C -1.4345 -1.8424 -0.9047
O -0.7729 -1.8668 -2.1554
C -0.6970 -0.5595 -2.6940
C 0.1628 0.3543 -1.8158
C 1.5894 -0.0991 -1.8678
N 2.4543 0.6622 -2.4108
O 3.7172 0.0507 -2.4183
C -0.4164 0.4070 -0.3775
N -1.7258 1.0451 -0.4595
P 0.8560 1.2317 0.7642
C 1.0966 2.8265 -0.1187
C -0.2044 1.8698 2.1222
H 0.4438 -2.8177 3.5897
H 1.1170 -1.8054 2.3095
H 0.1979 -1.0678 3.6202
H -0.9868 -3.0298 1.5893
H -1.8739 -2.1974 2.8620
H 0.3570 -1.5002 0.2208
H -1.5250 -2.8768 -0.5783
H -2.4330 -1.4080 -1.0013
H -0.2481 -0.6571 -3.6804
H -1.6990 -0.1344 -2.7885
H 0.1242 1.3618 -2.2374
H 1.8753 -1.0803 -1.4990
H 4.2674 0.7166 -2.8362
H -2.1985 0.9606 0.4320
H -1.6291 2.0327 -0.6625
H 1.6230 3.4998 0.5580
H 1.7096 2.6877 -1.0066
H 0.1531 3.3030 -0.3961
H -0.6102 1.0477 2.7048
H 0.4237 2.4828 2.7692
H -1.0244 2.4880 1.7536

CCO[C@H]1COC[C@H](/C=N/O)[C@@]1(N)P(C)C, C10H21N2O3P

Frequencies (harmonic, cm-1): 39, 46, 57, 64, 85, 105, 148, 172, 182, 201, 213, 238, 247, 253, 258, 262, 276, 291, 300, 305, 322, 353, 380, 411, 419, 438, 475, 522, 588, 621, 674, 695, 719, 778, 823, 827, 842, 860, 880, 905, 922, 933, 951, 956, 962, 983, 1007, 1049, 1067, 1099, 1124, 1139, 1150, 1166, 1180, 1189, 1202, 1259, 1279, 1288, 1303, 1309, 1311, 1324, 1334, 1355, 1371, 1373, 1394, 1407, 1424, 1440, 1447, 1468, 1471, 1482, 1486, 1491, 1492, 1505, 1508, 1531, 1659, 1697, 2948, 2981, 3008, 3014, 3020, 3024, 3040, 3050, 3088, 3098, 3099, 3103, 3110, 3113, 3127, 3130, 3131, 3137, 3490, 3577, 3842
Zero-point energy: 8.610 eV
Entropy at 298.15 K (vibrations below 60 cm^-1 counted as 60): 579.2 J/(mol K)
Rotational constants (GHz): 0.608, 0.372, 0.298

37
C10H21N2O3P
C 2.5531 -0.0201 3.1713
C 1.0912 -0.3182 2.9426
O 0.7857 0.0318 1.6054
C -0.4610 -0.4337 1.1423
C -1.6431 0.2176 1.8485
O -1.6755 1.6114 1.6396
C -1.8327 1.9073 0.2674
C -0.6662 1.3697 -0.5644
C -0.8741 1.7381 -1.9955
N -0.0225 2.4779 -2.5875
O -0.4042 2.6950 -3.9212
C -0.4977 -0.1578 -0.3695
N -1.6783 -0.8491 -0.8849
P 1.1847 -0.6660 -1.1073
C 0.6895 -1.1100 -2.8261
C 1.3039 -2.3820 -0.4528
H 3.1724 -0.6086 2.4970
H 2.8299 -0.2533 4.1984
H 2.7517 1.0336 2.9873
H 0.8780 -1.3832 3.1002
H 0.4720 0.2549 3.6377
H -0.5347 -1.5209 1.3046
H -2.5639 -0.2491 1.4844
H -1.5783 0.0654 2.9240
H -2.7779 1.4918 -0.0995
H -1.8671 2.9920 0.1881
H 0.2526 1.8449 -0.2203
H -1.7583 1.3959 -2.5327
H 0.2985 3.2616 -4.2467
H -1.7308 -0.7695 -1.8920
H -1.6154 -1.8406 -0.6838
H 1.5644 -1.5496 -3.3063
H -0.1221 -1.8386 -2.8733
H 0.4175 -0.2218 -3.3946
H 0.3817 -2.9562 -0.5748
H 1.5850 -2.3661 0.5986
H 2.0919 -2.8947 -1.0045

CCO[C@H]1COC[C@H](/C=N\O)[C@]1(N)P(C)C, C10H21N2O3P

Frequencies (harmonic, cm-1): 13, 50, 53, 65, 77, 122, 149, 160, 178, 209, 216, 243, 246, 255, 263, 274, 280, 294, 313, 342, 360, 385, 395, 421, 448, 484, 495, 536, 612, 653, 692, 705, 724, 767, 825, 838, 845, 870, 883, 907, 908, 916, 931, 960, 963, 973, 1007, 1056, 1072, 1094, 1125, 1144, 1149, 1167, 1185, 1189, 1200, 1260, 1279, 1301, 1306, 1311, 1321, 1332, 1338, 1345, 1361, 1380, 1390, 1405, 1408, 1427, 1443, 1467, 1477, 1483, 1493, 1493, 1496, 1506, 1509, 1532, 1644, 1705, 2990, 2993, 3000, 3024, 3029, 3036, 3036, 3050, 3090, 3104, 3111, 3119, 3121, 3127, 3131, 3136, 3139, 3147, 3488, 3569, 3838
Zero-point energy: 8.640 eV
Entropy at 298.15 K (vibrations below 60 cm^-1 counted as 60): 573.4 J/(mol K)
Rotational constants (GHz): 0.551, 0.397, 0.329

37
C10H21N2O3P
C -1.4465 -1.7099 3.5664
C -1.0645 -0.3746 2.9758
O -0.4838 -0.6115 1.7070
C -0.1994 0.5674 0.9715
C 1.0399 1.2691 1.5110
O 2.1740 0.4331 1.4593
C 2.4713 0.0531 0.1326
C 1.3127 -0.7005 -0.5273
C 1.7194 -1.0659 -1.9183
N 1.4952 -2.1520 -2.5516
O 0.7475 -3.0633 -1.7844
C -0.0067 0.1324 -0.4906
N -1.1846 -0.6364 -0.8683
P 0.1543 1.6697 -1.5934
C -1.3401 2.6066 -1.0789
C -0.5150 1.0349 -3.1839
H -2.1617 -2.2194 2.9235
H -0.5654 -2.3394 3.6724
H -1.8967 -1.5729 4.5483
H -0.3558 0.1397 3.6315
H -1.9446 0.2688 2.8598
H -1.0601 1.2418 1.0387
H 1.2136 2.1914 0.9416
H 0.9042 1.5371 2.5566
H 2.7254 0.9389 -0.4616
H 3.3468 -0.5914 0.1898
H 1.1188 -1.6099 0.0411
H 2.2889 -0.3488 -2.5015
H 0.7195 -3.8297 -2.3616
H -1.3433 -1.3308 -0.1465
H -1.0065 -1.1476 -1.7240
H -2.1921 1.9385 -0.9477
H -1.5646 3.3229 -1.8693
H -1.1619 3.1688 -0.1639
H -0.5788 1.8854 -3.8628
H 0.1486 0.2985 -3.6329
H -1.5082 0.6059 -3.0583